**Heats of reaction (calculated, isolated molecules, 298.15 K, from a machine-learned potential, ±0.03 eV)**

reaction: reaction enthalpy (eV), ΔG (eV), log10 K
- CSc1ccc(Cl)cn1 + OO ⇌ CS(=O)c1ccc(Cl)cn1 + O: -2.113, -2.046, 34.6
- CSc1ccc(Cl)cn1 + O[N+](=O)[O-] ⇌ CSc1ncc(Cl)cc1[N+](=O)[O-] + O: -1.089, -1.001, 16.9
- CSc1ccc(Cl)cn1 + ClCl ⇌ ClCSc1ccc(Cl)cn1 + Cl: -1.119, -1.084, 18.3
- CSc1ccc(Cl)cn1 + ClCl ⇌ CSc1cc(Cl)c(Cl)cn1 + Cl: -1.182, -1.158, 19.6
- CSc1ccc(Cl)cn1 + ClCl ⇌ CSc1ncc(Cl)cc1Cl + Cl: -1.212, -1.180, 19.9
- CSc1ccc(Cl)cn1 + O[N+](=O)[O-] ⇌ CSc1ccc(Cl)c([N+](=O)[O-])n1 + O: -1.024, -0.969, 16.4
- C#Cc1cccc(C(=O)OC[N+](=O)[O-])c1 + ClCl ⇌ C#Cc1cc(Cl)cc(C(=O)OC[N+](=O)[O-])c1 + Cl: -1.212, -1.185, 20.0
- C#Cc1cccc(C(=O)OC[N+](=O)[O-])c1 + ClCl ⇌ C#Cc1ccc(Cl)c(C(=O)OC[N+](=O)[O-])c1 + Cl: -1.045, -1.023, 17.3
- C#Cc1cccc(C(=O)OC[N+](=O)[O-])c1 + O[N+](=O)[O-] ⇌ C#Cc1cc(C(=O)OC[N+](=O)[O-])ccc1[N+](=O)[O-] + O: -1.019, -0.952, 16.1
- C#Cc1cccc(C(=O)OC[N+](=O)[O-])c1 + O ⇌ C#Cc1cccc(C(=O)O)c1 + O=[N+]([O-])CO: -0.008, -0.101, 1.7
- C#Cc1cccc(C(=O)OC[N+](=O)[O-])c1 + 3 [H][H] ⇌ C#Cc1cccc(C(=O)OCN)c1 + 2 O: -4.875, -4.736, 80.0
- C#Cc1cccc(C(=O)OC[N+](=O)[O-])c1 + [H][H] ⇌ C=Cc1cccc(C(=O)OC[N+](=O)[O-])c1: -1.795, -1.417, 23.9
- C#Cc1cccc(C(=O)OC[N+](=O)[O-])c1 + O[N+](=O)[O-] ⇌ C#Cc1cccc(C(=O)OC[N+](=O)[O-])c1[N+](=O)[O-] + O: -0.873, -0.806, 13.6
- C#Cc1cccc(C(=O)OC[N+](=O)[O-])c1 + C ⇌ C#C + Cc1cccc(C(=O)OC[N+](=O)[O-])c1: 0.309, 0.278, -4.7
- CSc1ncc(C#N)cn1 + C ⇌ C#N + CSc1ncc(C)cn1: 0.292, 0.243, -4.1
- CSc1ncc(C#N)cn1 + O ⇌ CSc1ncc(C(N)=O)cn1: -0.812, -0.323, 5.5
- CSc1ncc(C#N)cn1 + OO ⇌ CS(=O)c1ncc(C#N)cn1 + O: -1.789, -1.739, 29.4
- CSc1ncc(C#N)cn1 + O[N+](=O)[O-] ⇌ CSc1ncc(C#N)c([N+](=O)[O-])n1 + O: -0.930, -0.872, 14.7
- CSc1ncc(C#N)cn1 + ClCl ⇌ N#Cc1cnc(SCCl)nc1 + Cl: -1.085, -1.054, 17.8
- CSc1ncc(C#N)cn1 + ClCl ⇌ CSc1ncc(C#N)c(Cl)n1 + Cl: -1.271, -1.245, 21.1